Calculated conformers (gas phase, atoms numbered as in the SMILES, hydrogens last, ±0.1 kcal/mol)

CCc1ccc(C(=O)O[C@@]2(C)C[C@H](Cl)[C@@H]2S(N)(=O)=O)cc1:

conformer  shape                                                                                                                            relative energy (kcal/mol)
1          C1-C2-C3-C4 92°; C5-C6-C7-O8 2°; C6-C7-O9-C10 -177°; C7-O9-C10-C11 70°; C13-C15-S16-N17 72°                                      0.00
2          C1-C2-C3-C4 85°; C5-C6-C7-O8 177°; C6-C7-O9-C10 -176°; C7-O9-C10-C11 68°; C13-C15-S16-N17 162°; hydrogen bond N17-H···O8 1.98 Å  0.04
3          C1-C2-C3-C4 89°; C5-C6-C7-O8 174°; C6-C7-O9-C10 178°; C7-O9-C10-C11 -71°; C13-C15-S16-N17 72°                                    0.05
4          C1-C2-C3-C4 -86°; C5-C6-C7-O8 -5°; C6-C7-O9-C10 178°; C7-O9-C10-C11 -76°; C13-C15-S16-N17 52°                                    0.65
5          C1-C2-C3-C4 9°; C5-C6-C7-O8 3°; C6-C7-O9-C10 -177°; C7-O9-C10-C11 70°; C13-C15-S16-N17 72°                                       0.79

CCc1ccc(C(=O)O[C@@]2(C)C[C@H](Cl)[C@H]2S(N)(=O)=O)cc1:

conformer  shape                                                                                                                          relative energy (kcal/mol)
1          C1-C2-C3-C4 85°; C5-C6-C7-O8 -5°; C6-C7-O9-C10 -177°; C7-O9-C10-C11 -77°; C13-C15-S16-N17 52°                                  0.00
2          C1-C2-C3-C4 97°; C5-C6-C7-O8 177°; C6-C7-O9-C10 -178°; C7-O9-C10-C11 -77°; C13-C15-S16-N17 52°                                 0.04
3          C1-C2-C3-C4 -91°; C5-C6-C7-O8 5°; C6-C7-O9-C10 -179°; C7-O9-C10-C11 -71°; C13-C15-S16-N17 -83°                                 0.25
4          C1-C2-C3-C4 -86°; C5-C6-C7-O8 1°; C6-C7-O9-C10 180°; C7-O9-C10-C11 59°; C13-C15-S16-N17 178°; hydrogen bond N17-H···O8 1.96 Å  0.67
5          C1-C2-C3-C4 95°; C5-C6-C7-O8 3°; C6-C7-O9-C10 -176°; C7-O9-C10-C11 -79°; C13-C15-S16-N17 -71°                                  0.71

Cc1ccc(C(=S)Cc2ccco2)cc1:

conformer  shape                                                 relative energy (kcal/mol)
1          C4-C5-C6-S7 175°; C5-C6-C8-C9 73°; C6-C8-C9-C10 44°   0.00
2          C4-C5-C6-S7 176°; C5-C6-C8-C9 73°; C6-C8-C9-C10 43°   0.05
3          C4-C5-C6-S7 13°; C5-C6-C8-C9 72°; C6-C8-C9-C10 85°    0.57
4          C4-C5-C6-S7 10°; C5-C6-C8-C9 -91°; C6-C8-C9-C10 -97°  0.71
5          C4-C5-C6-S7 -7°; C5-C6-C8-C9 91°; C6-C8-C9-C10 103°   0.72

C(=C\n1cccn1)/c1cc[nH]n1:

conformer  shape                                relative energy (kcal/mol)
1          C1-C2-N3-C4 -180°; C2-C1-C8-C9 179°  0.00
2          C1-C2-N3-C4 0°; C2-C1-C8-C9 0°       0.21
3          C1-C2-N3-C4 0°; C2-C1-C8-C9 -180°    1.07

CSc1cccc(NCBr)c1:

conformer  shape                                                   relative energy (kcal/mol)
1          C1-S2-C3-C4 -3°; C6-C7-N8-C9 11°; C7-N8-C9-Br10 69°     0.00
2          C1-S2-C3-C4 125°; C6-C7-N8-C9 -171°; C7-N8-C9-Br10 67°  0.49
3          C1-S2-C3-C4 61°; C6-C7-N8-C9 -169°; C7-N8-C9-Br10 68°   0.94
4          C1-S2-C3-C4 57°; C6-C7-N8-C9 8°; C7-N8-C9-Br10 70°      0.97
5          C1-S2-C3-C4 128°; C6-C7-N8-C9 10°; C7-N8-C9-Br10 69°    1.19

CC(=O)NC[C@@H](N)CBr:

conformer  shape                                                                                                                     relative energy (kcal/mol)
1          C1-C2-N4-C5 -174°; C2-N4-C5-C6 100°; N4-C5-C6-N7 61°; C5-C6-N7-H17 -167°; C5-C6-C8-Br9 -65°                               0.00
2          C1-C2-N4-C5 -180°; C2-N4-C5-C6 -77°; N4-C5-C6-N7 -178°; C5-C6-N7-H17 59°; C5-C6-C8-Br9 -59°                               0.01
3          C1-C2-N4-C5 177°; C2-N4-C5-C6 84°; N4-C5-C6-N7 -78°; C5-C6-N7-H17 -89°; C5-C6-C8-Br9 53°; hydrogen bond N7-H···O3 2.14 Å  0.11
4          C1-C2-N4-C5 -176°; C2-N4-C5-C6 91°; N4-C5-C6-N7 -44°; C5-C6-N7-H17 69°; C5-C6-C8-Br9 -65°                                 0.84
5          C1-C2-N4-C5 177°; C2-N4-C5-C6 98°; N4-C5-C6-N7 172°; C5-C6-N7-H17 173°; C5-C6-C8-Br9 174°                                 1.11